Calculated geometry and vibrations of O=C(CC(F)(F)F)O/N=C/B(O)O, C4H5BF3NO4 (gas phase, Å, at the energy minimum):

Vibrational wavenumbers, cm⁻¹: 13, 31, 42, 60, 94, 128, 149, 213, 263, 267, 335, 355, 429, 455, 529, 541, 550, 565, 585, 640, 667, 681, 785, 833, 873, 916, 964, 973, 982, 1030, 1060, 1092, 1189, 1235, 1281, 1297, 1328, 1385, 1414, 1471, 1476, 1651, 1850, 3106, 3128, 3174, 3820, 3855
Zero-point energy: 298 kJ/mol
Entropy at 298.15 K (vibrations below 60 cm^-1 counted as 60): 482.6 J/(mol K)
Rotational constants (GHz): 2.016, 0.290, 0.273

18
O=C(CC(F)(F)F)O/N=C/B(O)O
C -0.611 -0.295 1.319
C -2.634 -1.723 0.936
H -2.298 -0.457 2.592
C -2.103 -0.437 1.524
B 2.666 1.261 -1.690
C 1.157 1.059 -1.277
F -3.945 -1.830 1.175
F -2.039 -2.794 1.460
O -0.389 0.340 0.131
H -2.640 0.384 1.057
O 2.916 1.868 -2.874
H 3.857 1.947 -3.050
O 3.670 0.843 -0.886
H 3.335 0.430 -0.084
O 0.225 -0.673 2.078
H 0.304 1.373 -1.872
N 0.991 0.477 -0.153
F -2.462 -1.774 -0.387